# Computed conformers (isolated molecules, atoms numbered as in the SMILES, hydrogens last, machine-learned potential, ±0.1 kcal/mol)

## CCNC(=O)OCCN

| conformer | shape | relative energy (kcal/mol) |
| --- | --- | --- |
| 1 | C1-C2-N3-C4 78°; C2-N3-C4-O5 10°; N3-C4-O6-C7 -176°; C4-O6-C7-C8 83°; O6-C7-C8-N9 59° | 0.00 |
| 2 | C1-C2-N3-C4 -80°; C2-N3-C4-O5 -9°; N3-C4-O6-C7 179°; C4-O6-C7-C8 -177°; O6-C7-C8-N9 -65° | 0.02 |
| 3 | C1-C2-N3-C4 -79°; C2-N3-C4-O5 -13°; N3-C4-O6-C7 -173°; C4-O6-C7-C8 92°; O6-C7-C8-N9 -57° | 0.23 |
| 4 | C1-C2-N3-C4 -78°; C2-N3-C4-O5 -8°; N3-C4-O6-C7 177°; C4-O6-C7-C8 -82°; O6-C7-C8-N9 -180° | 0.40 |
| 5 | C1-C2-N3-C4 163°; C2-N3-C4-O5 -9°; N3-C4-O6-C7 179°; C4-O6-C7-C8 -179°; O6-C7-C8-N9 -65° | 0.58 |

## c1ccc(S[C@H]2OCCC[C@H]3SCC[C@@H]32)cc1

| conformer | shape | relative energy (kcal/mol) |
| --- | --- | --- |
| 1 | C3-C4-S5-C6 -27°; C4-S5-C6-O7 74° | 0.00 |
| 2 | C3-C4-S5-C6 -31°; C4-S5-C6-O7 76° | 0.03 |
| 3 | C3-C4-S5-C6 -36°; C4-S5-C6-O7 78° | 0.07 |
| 4 | C3-C4-S5-C6 95°; C4-S5-C6-O7 -69° | 2.34 |
| 5 | C3-C4-S5-C6 93°; C4-S5-C6-O7 -63° | 2.36 |

## c1ccc(S[C@H]2OCCC[C@@H]3SCC[C@H]32)cc1

| conformer | shape | relative energy (kcal/mol) |
| --- | --- | --- |
| 1 | C3-C4-S5-C6 73°; C4-S5-C6-O7 -64° | 0.00 |
| 2 | C3-C4-S5-C6 -88°; C4-S5-C6-O7 60° | 0.67 |
| 3 | C3-C4-S5-C6 121°; C4-S5-C6-O7 74° | 0.94 |
| 4 | C3-C4-S5-C6 -81°; C4-S5-C6-O7 66° | 1.36 |